# Bond dissociation enthalpies, calculated (isolated molecules, 298.15 K, from a machine-learned potential, ±0.6 kcal/mol)

## O=[N+]([O-])c1csc(CO)n1

{"bond": "C-H", "radicals_formed": "O=[N+]([O-])c1[c]sc(CO)n1 + [H]", "bond_dissociation_enthalpy_kcal_per_mol": 120.8}
{"bond": "O-H", "radicals_formed": "[O]Cc1nc([N+](=O)[O-])cs1 + [H]", "bond_dissociation_enthalpy_kcal_per_mol": 105.6}
{"bond": "C-C", "radicals_formed": "O=[N+]([O-])c1cs[c]n1 + [CH2]O", "bond_dissociation_enthalpy_kcal_per_mol": 101.7}
{"bond": "C-O", "radicals_formed": "[CH2]c1nc([N+](=O)[O-])cs1 + [OH]", "bond_dissociation_enthalpy_kcal_per_mol": 80.9}
{"bond": "C-H", "radicals_formed": "O=[N+]([O-])c1csc([CH]O)n1 + [H]", "bond_dissociation_enthalpy_kcal_per_mol": 78.8}
{"bond": "C-N", "radicals_formed": "O=[N+][O-] + OCc1n[c]cs1", "bond_dissociation_enthalpy_kcal_per_mol": 71.1}

## O=[N+]([O-])c1csc(Cc2ccccc2)n1

{"bond": "C-H", "radicals_formed": "O=[N+]([O-])c1[c]sc(Cc2ccccc2)n1 + [H]", "bond_dissociation_enthalpy_kcal_per_mol": 120.5}
{"bond": "C-H", "radicals_formed": "O=[N+]([O-])c1csc(Cc2cc[c]cc2)n1 + [H]", "bond_dissociation_enthalpy_kcal_per_mol": 113.1}
{"bond": "C-H", "radicals_formed": "O=[N+]([O-])c1csc(Cc2c[c]ccc2)n1 + [H]", "bond_dissociation_enthalpy_kcal_per_mol": 112.8}
{"bond": "C-H", "radicals_formed": "O=[N+]([O-])c1csc(Cc2[c]cccc2)n1 + [H]", "bond_dissociation_enthalpy_kcal_per_mol": 112.7}
{"bond": "C-C", "radicals_formed": "O=[N+]([O-])c1cs[c]n1 + [CH2]c1ccccc1", "bond_dissociation_enthalpy_kcal_per_mol": 94.0}
{"bond": "C-C", "radicals_formed": "[CH2]c1nc([N+](=O)[O-])cs1 + [c]1ccccc1", "bond_dissociation_enthalpy_kcal_per_mol": 90.9}
{"bond": "C-H", "radicals_formed": "O=[N+]([O-])c1csc([CH]c2ccccc2)n1 + [H]", "bond_dissociation_enthalpy_kcal_per_mol": 79.7}
{"bond": "C-N", "radicals_formed": "O=[N+][O-] + [c]1csc(Cc2ccccc2)n1", "bond_dissociation_enthalpy_kcal_per_mol": 71.2}